**Proton affinities, computed (gas phase, 298.15 K, from a machine-learned potential, ±0.5 kcal/mol)**

CCc1ccncc1[N+](=O)[O-]:

ion formed: atom; proton affinity (kcal/mol)
CCc1cc[nH+]cc1[N+](=O)[O-]: N; 213.9

CCc1cnccc1C:

CCc1c[nH+]ccc1C: N; 230.5

CCc1cnccc1C#N:

CCc1c[nH+]ccc1C#N: N; 215.0
CCc1cnccc1C#[NH+]: N; 188.1

CCc1cnccc1C(=O)O:

CCc1c[nH+]ccc1C(=O)O: N; 221.5
CCc1cnccc1C(O)=[OH+]: O; 192.1

CCc1cnccc1C(C)C:

CCc1c[nH+]ccc1C(C)C: N; 231.4

CCc1cnccc1C(F)(F)F:

CCc1c[nH+]ccc1C(F)(F)F: N; 217.9

CCc1cnccc1CO:

CCc1c[nH+]ccc1CO: N; 231.2
CCc1cnccc1C[OH2+]: O; 185.4

CCc1cnccc1Cl:

CCc1c[nH+]ccc1Cl: N; 223.2

CCc1cnccc1OC:

CCc1c[nH+]ccc1OC: N; 233.5
CCc1cnccc1[OH+]C: O; 181.7

CCc1cnccc1OC(C)=O:

CCc1c[nH+]ccc1OC(C)=O: N; 228.9

CN(C)c1ccncc1C#N:

CN(C)c1cc[nH+]cc1C#N: N; 228.3
C[NH+](C)c1ccncc1C#N: N; 210.4
CN(C)c1ccncc1C#[NH+]: N; 199.9

CN(C)c1ccncc1Cl:

CN(C)c1cc[nH+]cc1Cl: N; 232.3
C[NH+](C)c1ccncc1Cl: N; 217.7